## Vibrations (computed, isolated molecules, harmonic)

### COC(=O)[C@H]1CCCC[C@H]2CCCC[C@@H]21, C13H22O2

Harmonic vibrations (cm^-1): 28, 57, 86, 115, 127, 159, 187, 198, 222, 227, 285, 301, 316, 359, 362, 393, 393, 444, 486, 501, 528, 580, 721, 760, 765, 786, 833, 858, 860, 897, 907, 927, 956, 976, 984, 988, 1008, 1050, 1059, 1078, 1089, 1110, 1111, 1121, 1142, 1148, 1169, 1185, 1189, 1215, 1221, 1232, 1242, 1251, 1280, 1297, 1304, 1323, 1328, 1339, 1354, 1371, 1374, 1381, 1383, 1389, 1392, 1394, 1401, 1409, 1416, 1477, 1483, 1486, 1491, 1493, 1494, 1496, 1506, 1507, 1508, 1513, 1787, 2981, 3002, 3005, 3016, 3017, 3022, 3024, 3027, 3032, 3034, 3044, 3055, 3062, 3063, 3064, 3068, 3073, 3078, 3079, 3083, 3145, 3177
Zero-point energy: 9.157 eV
Entropy at 298.15 K (vibrations below 60 cm^-1 counted as 60): 499.4 J/(mol K)
Rotational constants (GHz): 0.778, 0.472, 0.325

### COC(=O)[C@H]1CCCC[C@@H]2CCCC[C@H]21, C13H22O2

Harmonic vibrations (cm^-1): 52, 66, 93, 116, 131, 156, 196, 212, 222, 251, 299, 306, 324, 344, 381, 397, 413, 455, 465, 515, 526, 586, 703, 772, 798, 817, 825, 842, 847, 883, 898, 905, 937, 973, 982, 988, 1004, 1038, 1060, 1078, 1089, 1102, 1117, 1120, 1128, 1135, 1180, 1185, 1202, 1215, 1220, 1230, 1250, 1260, 1278, 1293, 1301, 1327, 1332, 1334, 1348, 1354, 1371, 1381, 1385, 1390, 1393, 1398, 1403, 1409, 1416, 1477, 1485, 1489, 1491, 1492, 1495, 1496, 1502, 1506, 1507, 1509, 1792, 2986, 3006, 3012, 3013, 3015, 3016, 3018, 3019, 3022, 3037, 3046, 3057, 3062, 3063, 3065, 3071, 3072, 3073, 3079, 3097, 3144, 3177
Zero-point energy: 9.162 eV
Entropy at 298.15 K (vibrations below 60 cm^-1 counted as 60): 494.8 J/(mol K)
Rotational constants (GHz): 0.736, 0.509, 0.346

### COC(=O)[C@H]1CCCC[C@@H]2SCCC[C@H]21, C12H20O2S

Harmonic vibrations (cm^-1): 52, 63, 88, 112, 119, 159, 189, 197, 212, 252, 276, 295, 306, 337, 349, 365, 393, 418, 462, 495, 505, 570, 695, 699, 764, 786, 809, 830, 834, 858, 875, 906, 926, 942, 969, 988, 1009, 1036, 1046, 1064, 1089, 1114, 1119, 1126, 1139, 1156, 1186, 1203, 1207, 1219, 1232, 1239, 1255, 1260, 1285, 1304, 1320, 1323, 1332, 1348, 1350, 1379, 1384, 1390, 1393, 1399, 1405, 1414, 1469, 1478, 1482, 1490, 1491, 1494, 1496, 1502, 1507, 1509, 1791, 3010, 3014, 3016, 3020, 3028, 3030, 3033, 3036, 3043, 3049, 3061, 3067, 3072, 3073, 3077, 3080, 3098, 3105, 3142, 3177
Zero-point energy: 8.416 eV
Entropy at 298.15 K (vibrations below 60 cm^-1 counted as 60): 504.5 J/(mol K)
Rotational constants (GHz): 0.684, 0.438, 0.306

### COC(=O)[C@H]1CCCC[C@@H]2SCCC[C@@H]21, C12H20O2S

Harmonic vibrations (cm^-1): 27, 35, 90, 97, 137, 159, 166, 201, 211, 241, 264, 278, 311, 320, 338, 358, 388, 414, 468, 525, 560, 588, 686, 707, 747, 766, 788, 833, 854, 861, 867, 903, 938, 942, 965, 974, 995, 1038, 1052, 1066, 1090, 1103, 1108, 1128, 1143, 1179, 1186, 1190, 1208, 1221, 1232, 1238, 1253, 1275, 1290, 1307, 1318, 1324, 1329, 1347, 1366, 1374, 1378, 1387, 1388, 1398, 1411, 1418, 1473, 1478, 1482, 1488, 1493, 1496, 1499, 1509, 1512, 1518, 1790, 3007, 3028, 3032, 3037, 3041, 3044, 3047, 3049, 3055, 3060, 3064, 3067, 3074, 3078, 3080, 3090, 3099, 3104, 3146, 3178
Zero-point energy: 8.422 eV
Entropy at 298.15 K (vibrations below 60 cm^-1 counted as 60): 506.6 J/(mol K)
Rotational constants (GHz): 0.816, 0.379, 0.301

### COC(=O)[C@H]1CCCCC[C@@H](N(C)C)N1, C11H22N2O2

Harmonic vibrations (cm^-1): 27, 39, 71, 90, 101, 122, 151, 169, 197, 236, 247, 250, 264, 273, 294, 308, 318, 350, 383, 421, 442, 467, 490, 519, 619, 663, 726, 741, 792, 818, 834, 873, 888, 906, 970, 975, 992, 1034, 1056, 1064, 1072, 1085, 1109, 1122, 1128, 1151, 1160, 1178, 1185, 1193, 1219, 1221, 1231, 1281, 1284, 1293, 1308, 1313, 1318, 1341, 1372, 1379, 1389, 1391, 1401, 1410, 1416, 1433, 1463, 1478, 1482, 1488, 1489, 1493, 1496, 1499, 1503, 1504, 1507, 1509, 1516, 1528, 1795, 2971, 2974, 3012, 3017, 3021, 3023, 3023, 3029, 3061, 3065, 3066, 3067, 3070, 3078, 3082, 3085, 3087, 3114, 3125, 3147, 3177, 3572
Zero-point energy: 9.062 eV
Entropy at 298.15 K (vibrations below 60 cm^-1 counted as 60): 533.4 J/(mol K)
Rotational constants (GHz): 0.693, 0.469, 0.336

### COC(=O)[C@H]1CCCCC[C@@H]1Cn1cnc2ccccc21, C17H22N2O2

Harmonic vibrations (cm^-1): 27, 36, 56, 66, 70, 122, 130, 152, 165, 190, 216, 232, 236, 245, 269, 281, 314, 326, 348, 392, 427, 430, 474, 482, 500, 538, 560, 589, 621, 642, 726, 750, 752, 760, 777, 787, 794, 828, 846, 854, 862, 876, 889, 898, 929, 946, 956, 978, 985, 994, 1026, 1034, 1044, 1059, 1086, 1110, 1114, 1137, 1140, 1164, 1169, 1181, 1189, 1199, 1217, 1227, 1233, 1240, 1260, 1285, 1293, 1313, 1317, 1332, 1345, 1358, 1365, 1376, 1381, 1389, 1397, 1403, 1404, 1408, 1421, 1429, 1480, 1488, 1489, 1490, 1494, 1496, 1497, 1502, 1507, 1510, 1519, 1538, 1631, 1663, 1778, 3014, 3018, 3020, 3026, 3033, 3047, 3051, 3057, 3064, 3066, 3069, 3072, 3073, 3082, 3103, 3151, 3179, 3179, 3189, 3201, 3210, 3242
Zero-point energy: 10.080 eV
Entropy at 298.15 K (vibrations below 60 cm^-1 counted as 60): 578.6 J/(mol K)
Rotational constants (GHz): 0.515, 0.244, 0.225